**Tautomers (computed, isolated molecules, 298.15 K, ±0.02 eV)**

tautomer A	tautomer B	ΔH (A to B) (eV)	ΔG (A to B) (eV)
COC(=O)CC=NCC=O	COC(=O)C=CNC=CO	-0.021	0.037
COC(=O)CC=NCC=O	COC(=O)C=CNCC=O	-0.225	-0.177
COC(=O)CC=NCC=O	COC(=O)CC=NC=CO	0.029	0.073
COC(=O)CC=NCC=O	COC(O)=CC=NCC=O	0.361	0.400